**Acidities (calculated, isolated molecules, 298.15 K, machine-learned potential, ±0.5 kcal/mol)**

COC(=O)C1CCC(CN)C1:

ion formed: atom | deprotonation enthalpy (kcal/mol)
- COC(=O)[C-]1CCC(CN)C1: C | 369.6
- COC(=O)C1CCC(C[NH-])C1: N | 389.6

COC(=O)C1CCC(F)C1:

- COC(=O)[C-]1CCC(F)C1: C | 368.0

COC(=O)C1CCC(N)C1:

- COC(=O)[C-]1CCC(N)C1: C | 370.5
- COC(=O)C1CCC([NH-])C1: N | 389.3

COC(=O)C1CCC(OC(C)=O)C1:

- COC(=O)[C-]1CCC(OC(C)=O)C1: C | 368.0
- [CH2-]C(=O)OC1CCC(C(=O)OC)C1: C | 369.2

COC(=O)C1CCC([SiH3])C1:

- COC(=O)[C-]1CCC([SiH3])C1: C | 368.5

COC(=O)C1CCC([Si](C)(C)C)C1:

- COC(=O)[C-]1CCC([Si](C)(C)C)C1: C | 370.4

COC(=O)C1CCC(c2ccc([N+](=O)[O-])cc2)C1:

- COC(=O)[C-]1CCC(c2ccc([N+](=O)[O-])cc2)C1: C | 363.5

COC(=O)C1CCC(c2ccccc2)C1:

- COC(=O)[C-]1CCC(c2ccccc2)C1: C | 369.3

methoxycarbonylcyclopentane (COC(=O)C1CCCC1):

- COC(=O)[C-]1CCCC1: C | 372.1

COC1CCC(C#N)C1:

- COC1CC[C-](C#N)C1: C | 373.8